Tautomeric equilibria, calculated (isolated molecules, 298.15 K, ±0.014 eV)

tautomer A: tautomer B; ΔH (A to B) (eV); ΔG (A to B) (eV); B at equilibrium (%)
- N=C1CC(Br)=NO1: Nc1cc(Br)no1; -0.401; -0.399; >99
- N=c1cc(Br)[nH]o1: Nc1cc(Br)no1; -0.748; -0.757; >99